**Bond strengths of Oc1ncc(C(F)(F)F)cn1 (calculated, isolated molecules, 298.15 K, ±0.02 eV)**

bond,radicals formed,bond dissociation enthalpy (eV)
C-F,Oc1ncc([C](F)F)cn1 + [F] (fluorine atom),5.216
C-O,[OH] (hydroxyl radical) + FC(F)(F)c1cn[c]nc1,5.170
C-C,Oc1nc[c]cn1 + F[C](F)F,4.841
C-H,Oc1n[c]c(C(F)(F)F)cn1 + [H] (hydrogen atom),4.675
O-H,[O]c1ncc(C(F)(F)F)cn1 + [H] (hydrogen atom),4.620